## Conformers, computed (gas phase, atoms numbered as in the SMILES, hydrogens last, machine-learned potential, ±0.004 eV)

### N#CCOC(=O)/C=C\OC(F)(F)F

{"conformer": "1", "shape": "C2-C3-O4-C5 179°; C3-O4-C5-O6 0°; O4-C5-C7-C8 179°; C7-C8-O9-C10 -179°; C8-O9-C10-F11 59°", "delta_e_ev": 0.000}
{"conformer": "2", "shape": "C2-C3-O4-C5 79°; C3-O4-C5-O6 1°; O4-C5-C7-C8 -179°; C7-C8-O9-C10 -179°; C8-O9-C10-F11 -180°", "delta_e_ev": 0.002}
{"conformer": "3", "shape": "C2-C3-O4-C5 76°; C3-O4-C5-O6 1°; O4-C5-C7-C8 0°; C7-C8-O9-C10 -180°; C8-O9-C10-F11 180°", "delta_e_ev": 0.015}
{"conformer": "4", "shape": "C2-C3-O4-C5 79°; C3-O4-C5-O6 1°; O4-C5-C7-C8 1°; C7-C8-O9-C10 176°; C8-O9-C10-F11 180°", "delta_e_ev": 0.015}
{"conformer": "5", "shape": "C2-C3-O4-C5 -179°; C3-O4-C5-O6 0°; O4-C5-C7-C8 -1°; C7-C8-O9-C10 -177°; C8-O9-C10-F11 -179°", "delta_e_ev": 0.019}

### Cc1c(O)c(CCO)c(O[C@@H](C)C=O)c(CCl)c1[C@@H](CO)N(C)C

{"conformer": "1", "shape": "C2-C3-O4-H28 155°; C3-C5-C6-C7 80°; C5-C6-C7-O8 -72°; C6-C7-O8-H33 165°; C5-C9-O10-C11 76°; hydrogen bond O4-H···O8 1.79 Å", "delta_e_ev": 0.000}
{"conformer": "2", "shape": "C2-C3-O4-H28 -148°; C3-C5-C6-C7 -81°; C5-C6-C7-O8 71°; C6-C7-O8-H33 -164°; C5-C9-O10-C11 83°; hydrogen bond O4-H···O8 1.81 Å", "delta_e_ev": 0.049}
{"conformer": "3", "shape": "C2-C3-O4-H28 1°; C3-C5-C6-C7 81°; C5-C6-C7-O8 -179°; C6-C7-O8-H33 -68°; C5-C9-O10-C11 -104°", "delta_e_ev": 0.127}
{"conformer": "4", "shape": "C2-C3-O4-H28 -152°; C3-C5-C6-C7 7°; C5-C6-C7-O8 -65°; C6-C7-O8-H33 -55°; C5-C9-O10-C11 81°; hydrogen bond O4-H···O8 1.70 Å", "delta_e_ev": 0.157}
{"conformer": "5", "shape": "C2-C3-O4-H28 154°; C3-C5-C6-C7 80°; C5-C6-C7-O8 -72°; C6-C7-O8-H33 166°; C5-C9-O10-C11 71°; hydrogen bond O4-H···O8 1.79 Å; hydrogen bond O21-H···N22 2.19 Å", "delta_e_ev": 0.210}

### Cc1c(O)c(CCO)c(O[C@@H](C)C=O)c(CCl)c1[C@H](CO)N(C)C

{"conformer": "1", "shape": "C2-C3-O4-H28 160°; C3-C5-C6-C7 67°; C5-C6-C7-O8 -80°; C6-C7-O8-H33 -80°; C5-C9-O10-C11 115°; hydrogen bond O4-H···O8 1.73 Å", "delta_e_ev": 0.000}
{"conformer": "2", "shape": "C2-C3-O4-H28 142°; C3-C5-C6-C7 77°; C5-C6-C7-O8 -73°; C6-C7-O8-H33 157°; C5-C9-O10-C11 -72°; hydrogen bond O4-H···O8 1.79 Å", "delta_e_ev": 0.090}
{"conformer": "3", "shape": "C2-C3-O4-H28 1°; C3-C5-C6-C7 -95°; C5-C6-C7-O8 -175°; C6-C7-O8-H33 -63°; C5-C9-O10-C11 76°", "delta_e_ev": 0.203}
{"conformer": "4", "shape": "C2-C3-O4-H28 2°; C3-C5-C6-C7 -78°; C5-C6-C7-O8 -69°; C6-C7-O8-H33 173°; C5-C9-O10-C11 73°", "delta_e_ev": 0.209}
{"conformer": "5", "shape": "C2-C3-O4-H28 161°; C3-C5-C6-C7 71°; C5-C6-C7-O8 -81°; C6-C7-O8-H33 166°; C5-C9-O10-C11 112°; hydrogen bond O4-H···O8 1.71 Å", "delta_e_ev": 0.232}

### CC(=O)[C@@H]1CC[C@@H](Cl)C1=O

{"conformer": "1", "shape": "C1-C2-C4-C5 -167°", "delta_e_ev": 0.000}
{"conformer": "2", "shape": "C1-C2-C4-C5 -164°", "delta_e_ev": 0.046}

### CC(=O)[C@@H]1CC[C@H](Cl)C1=O

{"conformer": "1", "shape": "C1-C2-C4-C5 -170°", "delta_e_ev": 0.000}
{"conformer": "2", "shape": "C1-C2-C4-C5 -171°", "delta_e_ev": 0.005}
{"conformer": "3", "shape": "C1-C2-C4-C5 87°", "delta_e_ev": 0.065}

### O=CN1CC[C@@H](CO)CC1=O

{"conformer": "1", "shape": "O1-C2-N3-C4 -1°; C5-C6-C7-O8 59°; C6-C7-O8-H20 177°", "delta_e_ev": 0.000}
{"conformer": "2", "shape": "O1-C2-N3-C4 -1°; C5-C6-C7-O8 -63°; C6-C7-O8-H20 -179°", "delta_e_ev": 0.000}
{"conformer": "3", "shape": "O1-C2-N3-C4 -1°; C5-C6-C7-O8 -61°; C6-C7-O8-H20 -73°", "delta_e_ev": 0.017}
{"conformer": "4", "shape": "O1-C2-N3-C4 1°; C5-C6-C7-O8 -55°; C6-C7-O8-H20 -177°", "delta_e_ev": 0.022}
{"conformer": "5", "shape": "O1-C2-N3-C4 -2°; C5-C6-C7-O8 59°; C6-C7-O8-H20 -180°", "delta_e_ev": 0.034}